Computed torsional profiles (gas phase, the rest relaxed at each angle, atoms numbered as in the SMILES, hydrogens last, from a machine-learned potential, ±0.1 kcal/mol)

FC(F)(F)CBr

F1-C2-C5-Br6 angle (degrees)  energy (kcal/mol)
-150                          2.1
-120                          4.2
-90                           1.9
-60                           0.0
-30                           2.1
0                             4.2
30                            2.1
60                            0.0
90                            1.9
120                           4.2
150                           2.1
180                           0.0

CS[C@@H](Cl)CBr

S2-C3-C5-Br6 angle (degrees)  energy (kcal/mol)
-150                          4.1
-120                          7.0
-90                           3.8
-60                           0.9
-30                           3.1
0                             5.9
30                            3.3
60                            0.1
90                            1.0
120                           3.0
150                           1.2
180                           0.4

C[Si](C)(C)[C@@H]1COC(=O)[C@@H]1S

C1-Si2-C5-C6 angle (degrees)  energy (kcal/mol)
-150                          1.5
-120                          2.5
-90                           0.5
-60                           0.2
-30                           1.7
0                             2.5
30                            0.5
60                            0.2
90                            1.6
120                           2.5
150                           0.7
180                           0.1